# Bonds broken and formed (computed, gas phase, 298.15 K, bond dissociation enthalpies in kJ/mol, machine-learned potential, ±2 kJ/mol)

C=CC(OC#N)c1ccc(N)cc1 + methane (C) → Cc1ccc(N)cc1 + C=CCOC#N: ΔH 28.4 kJ/mol
  broken: C-C in C=CC(OC#N)c1ccc(N)cc1 383.0, C-H in methane (C) 438.0
  formed: C-C in Cc1ccc(N)cc1 433.1, C-H in C=CCOC#N 359.5

COC1CCN(C#N)CC1 + methane (C) → CC1CCN(C#N)CC1 + methanol (CO): ΔH -13.3 kJ/mol
  broken: C-O in COC1CCN(C#N)CC1 362.2, C-H in methane (C) 438.0
  formed: C-C in CC1CCN(C#N)CC1 375.4, O-H in methanol (CO) 438.1